**Geometry and vibrations (calculated, gas phase, Å, at the energy minimum)**

O=C(Nc1cnccn1)N1CC[C@H]2CCC[C@H]2C1, C13H18N4O:

36
O=C(Nc1cnccn1)N1CC[C@H]2CCC[C@H]2C1 C13H18N4O
H 1.866 2.477 -3.183
H -0.346 0.789 3.407
H 0.614 -1.053 -2.931
N -1.441 0.185 -0.550
O -1.239 1.270 1.442
C -0.398 -0.249 3.688
C -0.246 -1.867 5.282
C 1.717 1.408 -3.029
N -0.162 -0.574 4.953
C 2.490 0.872 -1.806
H -0.058 -2.129 6.314
C -0.392 2.031 -1.770
H -0.585 2.982 -2.271
C -1.688 1.461 -1.212
H 2.113 -1.184 -1.099
H -2.144 2.133 -0.493
C -0.721 -1.235 2.739
C -1.203 0.234 0.800
H -1.664 -1.026 -2.210
N -0.795 -2.523 3.065
C 0.259 1.054 -2.748
H 2.048 0.896 -3.934
C -0.557 -2.831 4.341
C 1.595 -0.231 -1.194
H -1.190 -1.835 0.891
H -2.398 1.274 -2.022
C 0.380 -0.346 -2.128
H -0.718 -1.759 -0.930
H -0.339 1.022 -3.663
H 2.660 1.666 -1.081
H 1.273 0.055 -0.191
H 0.277 2.239 -0.932
H -0.619 -3.877 4.608
H 3.468 0.491 -2.092
C -0.903 -0.824 -1.453
N -0.956 -0.995 1.390

Vibrational wavenumbers, cm⁻¹: 21, 23, 64, 78, 100, 101, 156, 192, 213, 247, 301, 309, 359, 379, 413, 424, 430, 507, 522, 570, 597, 606, 621, 663, 673, 698, 762, 772, 799, 805, 836, 857, 865, 879, 892, 909, 956, 958, 961, 980, 1005, 1015, 1026, 1037, 1050, 1066, 1077, 1085, 1104, 1152, 1172, 1185, 1210, 1216, 1225, 1240, 1256, 1263, 1279, 1294, 1304, 1316, 1328, 1333, 1336, 1348, 1360, 1368, 1392, 1403, 1413, 1436, 1453, 1482, 1489, 1494, 1497, 1501, 1505, 1523, 1557, 1590, 1630, 1736, 3021, 3030, 3031, 3039, 3040, 3048, 3052, 3069, 3087, 3089, 3097, 3116, 3118, 3151, 3182, 3201, 3250, 3635
Zero-point energy: 810 kJ/mol
Entropy at 298.15 K (vibrations below 60 cm^-1 counted as 60): 517.6 J/(mol K)
Rotational constants (GHz): 0.980, 0.219, 0.210

O=C(Nc1cnccn1)N1CC[C@H]2CCC[C@@H]2C1, C13H18N4O:

36
O=C(Nc1cnccn1)N1CC[C@H]2CCC[C@@H]2C1 C13H18N4O
N -0.702 -3.525 -2.187
N 1.429 -0.162 0.029
C 0.552 1.986 1.707
C -0.517 2.959 2.187
C 0.964 -0.502 -1.220
H 0.163 -1.410 1.175
C -1.378 2.120 3.165
O 1.228 0.135 -2.224
H -0.339 0.273 3.702
H 1.282 1.849 2.518
H 2.717 1.207 -0.841
H -0.102 3.851 2.654
H -0.185 -0.611 -3.779
C -0.501 -1.630 -3.632
H -1.550 -5.185 -3.065
H -0.940 0.784 0.765
H 2.942 0.945 0.896
C -1.247 -4.159 -3.226
H -1.862 -4.069 -5.288
C 1.315 2.281 0.430
H 1.439 -0.595 2.061
N -1.048 -2.275 -4.654
H 0.620 2.448 -0.396
C -0.997 0.638 2.909
H -1.182 2.396 4.199
C -0.229 0.680 1.594
H 0.255 -2.296 -0.480
H 1.936 3.174 0.529
H -1.116 3.285 1.334
C 0.703 -0.472 1.262
C -0.326 -2.265 -2.389
H -2.439 2.285 2.988
C -1.419 -3.543 -4.453
C 2.201 1.078 0.104
N 0.199 -1.658 -1.254
H -1.865 -0.018 2.877

Vibrational wavenumbers, cm⁻¹: 20, 24, 58, 72, 84, 96, 156, 194, 214, 254, 286, 328, 362, 397, 416, 424, 429, 493, 496, 522, 576, 611, 621, 632, 650, 695, 767, 772, 773, 797, 856, 860, 883, 896, 912, 916, 952, 956, 970, 981, 989, 1018, 1025, 1036, 1062, 1089, 1094, 1122, 1142, 1146, 1175, 1180, 1205, 1217, 1219, 1230, 1259, 1270, 1276, 1293, 1302, 1318, 1327, 1330, 1337, 1344, 1349, 1379, 1396, 1410, 1412, 1428, 1452, 1482, 1491, 1494, 1497, 1502, 1505, 1522, 1554, 1591, 1630, 1740, 2966, 2996, 3032, 3033, 3037, 3039, 3042, 3068, 3085, 3092, 3100, 3118, 3123, 3154, 3182, 3201, 3249, 3630
Zero-point energy: 810 kJ/mol
Entropy at 298.15 K (vibrations below 60 cm^-1 counted as 60): 521.9 J/(mol K)
Rotational constants (GHz): 0.967, 0.201, 0.186